**Computed effects of one substituent (isolated molecules, 298.15 K, machine-learned potential, ±0.7 kcal/mol)**

Bond dissociation enthalpy:

substituent: molecule, product, bond dissociation enthalpy (kcal/mol)
methyl: Cc1cccc(C(=O)OCN)c1, Cc1cc[c]c(C(=O)OCN)c1 + [H], 113.9
acetyl: CC(=O)c1cccc(C(=O)OCN)c1, CC(=O)c1cc[c]c(C(=O)OCN)c1 + [H], 113.9
isopropyl: CC(C)c1cccc(C(=O)OCN)c1, CC(C)c1cc[c]c(C(=O)OCN)c1 + [H], 113.9
benzyl: NCOC(=O)c1cccc(Cc2ccccc2)c1, NCOC(=O)c1[c]ccc(Cc2ccccc2)c1 + [H], 113.9
tert-butyl: CC(C)(C)c1cccc(C(=O)OCN)c1, CC(C)(C)c1cc[c]c(C(=O)OCN)c1 + [H], 114.0
cyclopropyl: NCOC(=O)c1cccc(C2CC2)c1, NCOC(=O)c1[c]ccc(C2CC2)c1 + [H], 114.3
cyano: N#Cc1cccc(C(=O)OCN)c1, N#Cc1cc[c]c(C(=O)OCN)c1 + [H], 114.4
acetamido: CC(=O)Nc1cccc(C(=O)OCN)c1, CC(=O)Nc1cc[c]c(C(=O)OCN)c1 + [H], 114.5
methylsulfonyl: CS(=O)(=O)c1cccc(C(=O)OCN)c1, CS(=O)(=O)c1cc[c]c(C(=O)OCN)c1 + [H], 114.5
aminomethyl: NCOC(=O)c1cccc(CN)c1, NCOC(=O)c1[c]ccc(CN)c1 + [H], 114.9
nitro: NCOC(=O)c1cccc([N+](=O)[O-])c1, NCOC(=O)c1[c]ccc([N+](=O)[O-])c1 + [H], 115.5
chloro: NCOC(=O)c1cccc(Cl)c1, NCOC(=O)c1[c]ccc(Cl)c1 + [H], 115.5

Hydrogenation of the C=O bond with [H][H]:

substituent: molecule, product, reaction enthalpy (kcal/mol)
cyano: CC(C)CC(=O)c1cccc(C#N)c1, CC(C)CC(O)c1cccc(C#N)c1, -13.0
nitro: CC(C)CC(=O)c1cccc([N+](=O)[O-])c1, CC(C)CC(O)c1cccc([N+](=O)[O-])c1, -13.0
chloro: CC(C)CC(=O)c1cccc(Cl)c1, CC(C)CC(O)c1cccc(Cl)c1, -12.6
carboxy: CC(C)CC(=O)c1cccc(C(=O)O)c1, CC(C)CC(O)c1cccc(C(=O)O)c1, -12.3
mercapto: CC(C)CC(=O)c1cccc(S)c1, CC(C)CC(O)c1cccc(S)c1, -12.3
phenyl: CC(C)CC(=O)c1cccc(-c2ccccc2)c1, CC(C)CC(O)c1cccc(-c2ccccc2)c1, -12.3
carbamoyl: CC(C)CC(=O)c1cccc(C(N)=O)c1, CC(C)CC(O)c1cccc(C(N)=O)c1, -12.1
methyl: Cc1cccc(C(=O)CC(C)C)c1, Cc1cccc(C(O)CC(C)C)c1, -12.1
tert-butyl: CC(C)CC(=O)c1cccc(C(C)(C)C)c1, CC(C)CC(O)c1cccc(C(C)(C)C)c1, -12.0
methoxy: COc1cccc(C(=O)CC(C)C)c1, COc1cccc(C(O)CC(C)C)c1, -11.6
acetamido: CC(=O)Nc1cccc(C(=O)CC(C)C)c1, CC(=O)Nc1cccc(C(O)CC(C)C)c1, -11.6
cyclopropyl: CC(C)CC(=O)c1cccc(C2CC2)c1, CC(C)CC(O)c1cccc(C2CC2)c1, -11.3